**Reaction enthalpies from bond strengths, calculated (isolated molecules, 298.15 K, bond dissociation enthalpies in kcal/mol, ±0.6 kcal/mol)**

CN=C(CC=O)C(F)(F)F + hydrogen peroxide, OO -> methanol, CO + O=CCC(=NO)C(F)(F)F
Broken: C-N in CN=C(CC=O)C(F)(F)F 77.0, O-O in hydrogen peroxide, OO 50.1
Formed: C-O in methanol, CO 91.8, N-O in O=CCC(=NO)C(F)(F)F 65.1
ΔH = 127.1 - 156.9 = -29.8 kcal/mol

CCC(CCNC(C)=O)CC(F)(F)F + chloromethane, CCl -> CCC(F)(F)F + CCC(Cl)CCNC(C)=O
Broken: C-C in CCC(CCNC(C)=O)CC(F)(F)F 90.9, C-Cl in chloromethane, CCl 83.6
Formed: C-C in CCC(F)(F)F 93.9, C-Cl in CCC(Cl)CCNC(C)=O 87.4
ΔH = 174.5 - 181.3 = -6.8 kcal/mol